Reaction enthalpies from bond strengths, computed (gas phase, 298.15 K, bond dissociation enthalpies in kJ/mol, from a machine-learned potential, ±2 kJ/mol)

CS(=O)(=O)CS + CCl (chloromethane) -> CSCS(C)(=O)=O + Cl (hydrogen chloride)
Broken: S-H in CS(=O)(=O)CS 372.7, C-Cl in CCl (chloromethane) 349.7
Formed: S-C in CSCS(C)(=O)=O 320.4, H-Cl in Cl (hydrogen chloride) 431.1
ΔH = 722.4 - 751.5 = -29.1 kJ/mol

CC(=O)c1nc(C)cs1 + C (methane) -> CC (ethane) + CC(=O)c1nccs1
Broken: C-C in CC(=O)c1nc(C)cs1 448.5, C-H in C (methane) 438.0
Formed: C-C in CC (ethane) 376.5, C-H in CC(=O)c1nccs1 479.8
ΔH = 886.5 - 856.3 = 30.2 kJ/mol